Calculated positions (Å) and forces (kJ/mol/Å, ±0.9), one bond to hydrogen stretched or pressed. Atoms in the order of the SMILES, hydrogens last

| molecule | bond | relaxed length (Å) | length (Å) | force on H, away from its neighbour (kJ/mol/Å) | energy above the relaxed shape (kJ/mol) |
| --- | --- | --- | --- | --- | --- |
| C=C(C)COC(=N)CC(C)C | C10–H23 | 1.090 | 1.308 | -380.7 | 51.1 |
| N#Cc1ccc(CC(=O)/N=C\[C@@H]2CO2)cc1 | C7–H20 | 1.088 | 1.002 | 360.4 | 14.4 |

## C=C(C)COC(=N)CC(C)C

28
positions, forces
C -3.991 0.320 0.953 2.8 -2.1 -2.4
C -2.843 0.597 0.331 -1.8 0.7 2.3
C -2.239 1.967 0.299 0.9 0.4 -0.7
C -2.106 -0.470 -0.412 -1.3 -2.4 1.3
O -0.784 -0.550 0.143 -1.0 -1.2 -0.3
C 0.067 -1.376 -0.493 -2.2 -4.0 -4.0
N -0.306 -2.039 -1.512 0.5 2.6 5.0
C 1.414 -1.364 0.171 0.7 0.2 1.8
C 2.026 0.036 0.269 -21.7 -0.3 -6.4
C 2.179 0.664 -1.109 -282.7 24.2 -147.3
C 3.367 -0.036 0.988 4.4 -0.6 -5.1
H -4.393 -0.683 0.962 -0.4 0.6 0.2
H -4.554 1.091 1.459 -1.0 1.2 0.9
H -2.126 2.310 -0.732 0.3 -0.2 0.7
H -1.245 1.956 0.744 0.0 0.0 -0.5
H -2.856 2.682 0.837 -0.4 0.2 0.2
H -2.020 -0.229 -1.473 0.6 0.4 -1.4
H -2.595 -1.440 -0.326 1.3 1.5 -0.2
H 0.467 -2.595 -1.858 0.4 -0.2 -0.3
H 2.083 -2.019 -0.390 0.5 -0.7 -0.1
H 1.303 -1.781 1.174 -0.1 0.8 -1.1
H 1.345 0.652 0.860 0.8 0.0 -0.8
H 1.030 0.756 -1.728 335.8 -25.4 177.5
H 2.849 0.064 -1.729 -17.1 -0.2 -9.9
H 2.603 1.666 -1.033 -17.8 1.3 -8.4
H 3.260 -0.465 1.985 -1.7 0.9 -2.5
H 4.070 -0.657 0.428 -0.8 0.9 0.8
H 3.807 0.955 1.091 1.0 1.4 0.5

## N#Cc1ccc(CC(=O)/N=C\[C@@H]2CO2)cc1

26
positions, forces
N -2.453 4.682 1.129 2.7 -4.5 -2.5
C -1.897 3.799 0.624 -2.1 3.7 2.0
C -1.207 2.705 0.003 -0.9 2.5 2.3
C 0.170 2.783 -0.214 2.2 -2.3 -2.2
C 0.829 1.719 -0.813 -2.9 2.7 1.6
C 0.135 0.571 -1.198 4.8 5.1 3.9
C 0.858 -0.588 -1.820 209.7 182.1 195.9
C 1.491 -1.568 -0.843 4.3 8.3 4.5
O 1.743 -2.710 -1.148 -1.1 -0.9 -1.1
N 1.962 -0.999 0.347 1.8 -2.5 0.3
C 1.376 -1.101 1.464 0.1 2.3 1.2
C 0.077 -1.777 1.718 -1.8 -1.5 -1.4
C -0.132 -3.173 1.296 -1.6 -2.6 2.0
O -0.708 -2.084 0.573 1.7 0.8 0.3
C -1.241 0.508 -0.977 1.3 0.2 0.4
C -1.914 1.565 -0.382 -2.2 -1.8 -1.3
H 0.710 3.669 0.084 -0.2 0.3 -0.1
H 1.896 1.777 -0.976 0.7 -0.4 -0.3
H 1.675 -0.228 -2.449 3.0 3.0 3.7
H 0.249 -1.133 -2.399 -220.4 -194.7 -208.3
H 1.854 -0.647 2.329 -0.4 -0.6 0.2
H -0.484 -1.402 2.566 0.1 0.3 -0.2
H 0.672 -3.677 0.775 0.0 0.2 0.0
H -0.842 -3.781 1.841 0.9 1.6 -1.2
H -1.785 -0.381 -1.262 -1.2 -1.1 -0.1
H -2.980 1.514 -0.214 1.3 -0.1 0.0